**Dissociation curves of O=[N+]([O-])CO and Cc1ccccc1, N···C (computed, gas phase, molecules kept rigid in the shapes that they have in contact, zero with the same shapes far apart, from a machine-learned potential, ±0.1 kcal/mol)**

{"distance_angstrom": 2.86, "energy_kcal_per_mol": -3.9}
{"distance_angstrom": 3.06, "energy_kcal_per_mol": -7.6}
{"distance_angstrom": 3.26, "energy_kcal_per_mol": -8.4}
{"distance_angstrom": 3.46, "energy_kcal_per_mol": -8.0}
{"distance_angstrom": 3.66, "energy_kcal_per_mol": -7.0}
{"distance_angstrom": 3.96, "energy_kcal_per_mol": -5.4}
{"distance_angstrom": 4.26, "energy_kcal_per_mol": -4.1}
{"distance_angstrom": 4.76, "energy_kcal_per_mol": -2.5}
{"distance_angstrom": 5.26, "energy_kcal_per_mol": -1.6}
{"distance_angstrom": 6.26, "energy_kcal_per_mol": -0.7}
{"distance_angstrom": 7.26, "energy_kcal_per_mol": -0.4}
{"distance_angstrom": 9.26, "energy_kcal_per_mol": -0.1}